Conformers of CS[C@@H](C=O)/C=C\P(C)C, computed (isolated molecules, atoms numbered as in the SMILES, hydrogens last, ±0.4 kJ/mol)

| conformer | shape | energy above the lowest (kJ/mol) |
| --- | --- | --- |
| 1 | C1-S2-C3-C4 -71°; S2-C3-C4-O5 104°; S2-C3-C6-C7 86°; C6-C7-P8-C9 155° | 0.00 |
| 2 | C1-S2-C3-C4 68°; S2-C3-C4-O5 -100°; S2-C3-C6-C7 94°; C6-C7-P8-C9 154° | 2.11 |
| 3 | C1-S2-C3-C4 163°; S2-C3-C4-O5 120°; S2-C3-C6-C7 109°; C6-C7-P8-C9 127° | 4.72 |